**Reaction thermochemistry (calculated, gas phase, 298.15 K, ±0.7 kcal/mol)**

| reaction | heat of reaction (kcal/mol) |
| --- | --- |
| CSCOc1cccc(N(C)C)c1 + O[N+](=O)[O-] (nitric acid) → CSCOc1cc(N(C)C)cc([N+](=O)[O-])c1 + O (water) | -31.9 |
| CN(C)CSCC(C)(C)C + C (methane) → CC (ethane) + CC(C)CSCN(C)C | 5.2 |
| FC(F)(F)c1ccc(C2CCN2)cc1 + ClCl (chlorine) → FC(F)(F)c1ccc(C2CCN2)c(Cl)c1 + Cl (hydrogen chloride) | -29.4 |
| CN=C([SiH3])CCCl + ClCl (chlorine) → CN=C([SiH3])CC(Cl)Cl + Cl (hydrogen chloride) | -27.3 |
| CC(=O)Nc1ccc2ccc(CN)nc2c1 + O[N+](=O)[O-] (nitric acid) → CC(=O)Nc1ccc2ccc(CN)nc2c1[N+](=O)[O-] + O (water) | -26.1 |
| CC1CCCC(C(N)=O)N1 + O (water) → CC1CCCC(C(=O)O)N1 + N (ammonia) | 3.0 |